## Deprotonation enthalpies, calculated (isolated molecules, 298.15 K, from a machine-learned potential, ±2 kJ/mol)

### C=C(C)CC(N)(C#N)OC

| ion formed | atom | deprotonation enthalpy (kJ/mol) |
| --- | --- | --- |
| C=C(C)CC([NH-])(C#N)OC | N | 1528.0 |

### Nc1cccc(NC(=O)CBr)c1

| ion formed | atom | deprotonation enthalpy (kJ/mol) |
| --- | --- | --- |
| Nc1cccc([N-]C(=O)CBr)c1 | N | 1440.9 |
| Nc1cccc(NC(=O)[CH-]Br)c1 | C | 1500.2 |
| [NH-]c1cccc(NC(=O)CBr)c1 | N | 1504.4 |

### N#CC1CN(CN)CCO1

| ion formed | atom | deprotonation enthalpy (kJ/mol) |
| --- | --- | --- |
| N#C[C-]1CN(CN)CCO1 | C | 1548.9 |
| N#CC1CN(C[NH-])CCO1 | N | 1590.1 |

### CC(C)(C)C=CCC=O

| ion formed | atom | deprotonation enthalpy (kJ/mol) |
| --- | --- | --- |
| CC(C)(C)C=C[CH-]C=O | C | 1465.4 |

### CC(=O)Oc1cccc(C2CC2)n1

| ion formed | atom | deprotonation enthalpy (kJ/mol) |
| --- | --- | --- |
| [CH2-]C(=O)Oc1cccc(C2CC2)n1 | C | 1506.1 |

### CC(=O)C=N

| ion formed | atom | deprotonation enthalpy (kJ/mol) |
| --- | --- | --- |
| [CH2-]C(=O)C=N | C | 1476.8 |

### O=C(OO)C1CCCC1

| ion formed | atom | deprotonation enthalpy (kJ/mol) |
| --- | --- | --- |
| O=C(O[O-])C1CCCC1 | O | 1484.1 |
| O=C(OO)[C-]1CCCC1 | C | 1505.6 |

### CC(=O)c1cccc(Cc2ccc(C#N)cc2)c1

| ion formed | atom | deprotonation enthalpy (kJ/mol) |
| --- | --- | --- |
| [CH2-]C(=O)c1cccc(Cc2ccc(C#N)cc2)c1 | C | 1492.8 |